Electron affinities of radicals, calculated (isolated molecules, 298.15 K, ±2 kJ/mol)

{"radical": "[NH]CC#Cc1ccc(F)cc1", "anion": "[NH-]CC#Cc1ccc(F)cc1", "electron_affinity_kj_per_mol": 114.3}
{"radical": "C[C](C(=O)NCS)C(C)(C)C", "anion": "C[C-](C(=O)NCS)C(C)(C)C", "electron_affinity_kj_per_mol": 153.3}
{"radical": "COC(=O)C=CCO[O]", "anion": "COC(=O)C=CCO[O-]", "electron_affinity_kj_per_mol": 159.2}
{"radical": "C=C[C](c1ccc(C)cc1)S(C)=O", "anion": "C=C[C-](c1ccc(C)cc1)S(C)=O", "electron_affinity_kj_per_mol": 178.0}
{"radical": "[CH2]S(=O)C(C=C)c1ccc(C)cc1", "anion": "C=CC(c1ccc(C)cc1)S([CH2-])=O", "electron_affinity_kj_per_mol": 194.0}
{"radical": "C#CCC(O)=CC(=O)[CH]SC", "anion": "C#CCC(O)=CC(=O)[CH-]SC", "electron_affinity_kj_per_mol": 212.1}
{"radical": "[C]#Cc1ccc(N(C)C)o1", "anion": "[C-]#Cc1ccc(N(C)C)o1", "electron_affinity_kj_per_mol": 246.0}
{"radical": "CC(C(=O)NC[S])C(C)(C)C", "anion": "CC(C(=O)NC[S-])C(C)(C)C", "electron_affinity_kj_per_mol": 246.3}
{"radical": "C#CCC([O])=CC(=O)CSC", "anion": "C#CCC([O-])=CC(=O)CSC", "electron_affinity_kj_per_mol": 301.0}
{"radical": "CC(C(=O)[N]CS)C(C)(C)C", "anion": "CC(C(=O)[N-]CS)C(C)(C)C", "electron_affinity_kj_per_mol": 304.8}
{"radical": "[C]#CCC(O)=CC(=O)CSC", "anion": "[C-]#CCC(O)=CC(=O)CSC", "electron_affinity_kj_per_mol": 339.6}
{"radical": "CCC1=N[N]N=C1Br", "anion": "CCc1n[n-]nc1Br", "electron_affinity_kj_per_mol": 344.5}
{"radical": "CP(C)COP(=O)(O)OP([O])(=O)O", "anion": "CP(C)COP(=O)(O)OP(=O)([O-])O", "electron_affinity_kj_per_mol": 524.9}
{"radical": "CP(C)COP([O])(=O)OP(=O)(O)O", "anion": "CP(C)COP(=O)([O-])OP(=O)(O)O", "electron_affinity_kj_per_mol": 525.1}